Computed geometry and vibrations (gas phase, Å, at the energy minimum)

O=S(=O)(Nc1n[nH]c2ccncc12)c1ccccn1, C11H9N5O2S:

28
C11H9N5O2S
O 1.09 -2.15 0.80
S 0.54 -1.39 1.87
O 0.56 -1.85 3.22
N -1.05 -1.12 1.52
C -1.39 -0.56 0.27
N -1.96 0.63 0.23
N -2.22 0.86 -1.08
C -1.81 -0.16 -1.88
C -1.87 -0.37 -3.26
C -1.36 -1.57 -3.69
N -0.83 -2.53 -2.90
C -0.77 -2.32 -1.60
C -1.25 -1.13 -1.03
C 1.27 0.23 1.80
C 2.35 0.46 0.96
C 2.87 1.75 0.96
C 2.29 2.71 1.76
C 1.20 2.36 2.55
N 0.69 1.13 2.58
H -1.49 -0.63 2.29
H -2.70 1.70 -1.34
H -2.28 0.35 -3.95
H -1.38 -1.81 -4.75
H -0.33 -3.09 -0.98
H 2.75 -0.33 0.35
H 3.72 2.00 0.33
H 2.66 3.73 1.79
H 0.71 3.09 3.19

Harmonic vibrations (cm^-1): 16, 31, 46, 90, 116, 161, 181, 207, 222, 280, 304, 338, 353, 396, 403, 416, 437, 469, 501, 556, 564, 567, 605, 618, 626, 676, 694, 752, 762, 782, 788, 795, 812, 817, 918, 923, 927, 953, 988, 990, 1009, 1021, 1044, 1062, 1108, 1112, 1151, 1166, 1169, 1204, 1223, 1268, 1286, 1315, 1319, 1336, 1363, 1411, 1439, 1465, 1465, 1480, 1489, 1506, 1555, 1616, 1623, 1629, 1661, 3183, 3186, 3200, 3208, 3212, 3215, 3227, 3535, 3693
Zero-point energy: 127.6 kcal/mol
Entropy at 298.15 K (vibrations below 60 cm^-1 counted as 60): 511.5 J/(mol K)
Rotational constants (GHz): 0.609, 0.266, 0.236

O=S(=O)(Nc1nc(/C(CCO)=N/O)c(Br)nc1Br)c1nnon1, C8H7Br2N7O5S:

30
C8H7Br2N7O5S
O 0.21 -4.28 -0.87
S 0.18 -2.93 -0.45
O 0.95 -2.44 0.63
N 0.43 -2.06 -1.80
C 0.61 -0.67 -1.79
N 0.09 -0.01 -0.78
C 0.30 1.30 -0.68
C -0.27 1.93 0.54
C -0.23 1.15 1.82
C 1.19 1.02 2.37
O 2.07 0.35 1.49
N -0.79 3.08 0.37
O -1.32 3.61 1.55
C 1.06 1.95 -1.67
Br 1.56 3.75 -1.58
N 1.52 1.29 -2.72
C 1.30 -0.00 -2.80
Br 1.95 -0.94 -4.30
C -1.50 -2.55 -0.07
N -2.53 -2.67 -0.98
N -3.58 -2.34 -0.38
O -3.25 -2.00 0.93
N -1.92 -2.14 1.09
H 0.62 -2.59 -2.63
H -0.86 1.64 2.56
H -0.63 0.15 1.64
H 1.62 2.01 2.54
H 1.14 0.51 3.34
H 1.76 -0.55 1.37
H -1.67 4.45 1.25

Harmonic vibrations (cm^-1): 16, 25, 28, 32, 52, 68, 78, 84, 106, 123, 132, 152, 164, 173, 205, 226, 241, 258, 278, 290, 312, 319, 345, 392, 398, 419, 435, 439, 464, 483, 488, 502, 531, 581, 620, 636, 651, 659, 663, 699, 732, 741, 783, 793, 866, 902, 927, 949, 988, 1037, 1040, 1049, 1077, 1099, 1104, 1158, 1181, 1206, 1207, 1263, 1274, 1293, 1346, 1370, 1385, 1402, 1425, 1432, 1441, 1461, 1470, 1480, 1518, 1536, 1577, 1582, 1689, 3031, 3069, 3104, 3141, 3590, 3787, 3834
Zero-point energy: 115.9 kcal/mol
Entropy at 298.15 K (vibrations below 60 cm^-1 counted as 60): 665.1 J/(mol K)
Rotational constants (GHz): 0.188, 0.144, 0.097